Geometry (computed, gas phase, Å, at the energy minimum)

**Cc1cnc([C@@H](CN)c2nnncc2CCO)nn1, C11H15N7O**

34
Cc1cnc([C@@H](CN)c2nnncc2CCO)nn1 C11H15N7O
H -1.229 -0.724 -2.821
C 2.362 3.229 3.417
H -1.666 1.151 -1.181
N -1.391 -2.661 1.641
C -2.324 0.287 -1.261
H -3.988 -1.281 0.284
C -2.224 -0.300 -2.660
H -3.342 0.639 -1.095
N 0.951 -2.314 -1.936
C 2.815 1.316 1.815
H 1.663 -2.830 -2.434
N -2.653 -2.391 1.364
H 3.284 3.737 3.138
H -2.954 -1.109 -2.768
H 3.852 1.272 2.129
C 1.940 2.264 2.356
H -2.413 0.411 -4.462
C -1.968 -0.733 -0.225
H 0.375 -3.008 -1.475
H 0.259 0.169 -1.333
N 2.420 0.448 0.902
H 2.540 2.708 4.357
C 1.580 -1.453 -0.931
N 0.272 1.454 1.013
H 1.578 3.965 3.569
C -2.934 -1.454 0.456
N -0.410 -2.014 1.037
C -0.664 -1.071 0.123
N 0.682 2.328 1.927
H 2.416 -0.931 -1.394
C 1.132 0.549 0.551
O -2.494 0.753 -3.571
C 0.565 -0.415 -0.465
H 1.966 -1.993 -0.066

Rotational constants (GHz): 0.519, 0.246, 0.233

**COC[C@@H]1C[C@@H]1C(F)(F)F, C6H9F3O**

19
COC[C@@H]1C[C@@H]1C(F)(F)F C6H9F3O
F 3.524 -0.658 0.806
C -0.581 0.414 -0.484
H 0.030 -2.415 1.468
H -2.351 1.966 -1.592
H 1.808 -2.139 -0.277
C -2.562 1.633 -0.571
F 2.715 0.366 -0.905
F 2.003 0.841 1.070
H -2.188 2.389 0.127
C 2.391 -0.170 0.282
O -1.983 0.374 -0.317
C -0.062 -0.968 -0.228
C 0.280 -1.412 1.162
H -0.337 0.731 -1.505
H 0.222 -0.660 1.935
H -0.140 1.139 0.205
H -0.503 -1.715 -0.873
H -3.636 1.528 -0.444
C 1.369 -1.246 0.141

Rotational constants (GHz): 2.641, 0.711, 0.650

**CC(=O)O[C@@H](O)/C=C/C(=O)OC(F)(F)F, C7H7F3O5**

22
CC(=O)O[C@@H](O)/C=C/C(=O)OC(F)(F)F C7H7F3O5
O -1.650 -1.023 -0.685
H -2.394 -1.055 -1.297
O -2.461 0.282 -2.989
C -0.158 0.493 0.340
H 0.400 1.420 0.295
C -1.279 0.523 -3.056
F 1.955 -2.126 4.971
F 3.299 -0.905 3.827
C 0.060 -0.372 1.328
H -0.471 -1.308 1.401
H -1.976 0.998 -0.666
F 1.801 0.013 5.067
C 2.058 -1.011 4.270
O 1.154 -1.107 3.247
O 1.734 0.937 2.435
H 0.204 0.029 -4.483
O -0.476 0.536 -1.974
C -1.166 0.268 -0.734
H -1.212 0.882 -5.141
H 0.027 1.754 -4.198
C 1.071 -0.051 2.351
C -0.521 0.822 -4.309

Rotational constants (GHz): 1.976, 0.181, 0.176

**CC(=O)O[C@@H](O)/C=C\C(=O)OC(F)(F)F, C7H7F3O5**

22
CC(=O)O[C@@H](O)/C=C\C(=O)OC(F)(F)F C7H7F3O5
H 0.861 1.599 -2.425
O -1.349 0.577 -0.641
H 2.592 1.472 -0.747
O 0.846 -0.909 0.720
H -4.173 -0.239 0.788
F 3.033 -1.982 2.065
H -0.284 -0.989 -1.406
F 4.139 -0.333 2.878
C 0.770 0.887 -1.615
O -1.020 0.187 -2.922
F 2.023 -0.467 3.209
O -2.723 -1.127 -1.135
C 1.732 0.822 -0.691
H -3.420 1.373 0.640
O 2.841 0.069 1.204
H -2.657 0.143 1.638
C -2.446 -0.179 -0.440
C 2.990 -0.689 2.335
C 1.692 -0.112 0.446
C -3.238 0.305 0.732
C -0.472 0.053 -1.657
H -1.733 -0.459 -2.975

Rotational constants (GHz): 1.158, 0.285, 0.252